Conformers (calculated, isolated molecules, atoms numbered as in the SMILES, hydrogens last, ±0.1 kcal/mol)

CP(C)c1ccnc(O)c1:

conformer: shape | energy above the lowest (kcal/mol)
1: C1-P2-C4-C5 -159°; N7-C8-O9-H19 0° | 0.00
2: C1-P2-C4-C5 51°; N7-C8-O9-H19 0° | 0.65
3: C1-P2-C4-C5 130°; N7-C8-O9-H19 0° | 0.77
4: C1-P2-C4-C5 25°; N7-C8-O9-H19 179° | 5.23
5: C1-P2-C4-C5 51°; N7-C8-O9-H19 180° | 5.33

CSc1ccnc(O)c1:

1: C1-S2-C3-C4 -180°; N6-C7-O8-H15 0° | 0.00
2: C1-S2-C3-C4 2°; N6-C7-O8-H15 0° | 0.56
3: C1-S2-C3-C4 -1°; N6-C7-O8-H15 180° | 5.42
4: C1-S2-C3-C4 -179°; N6-C7-O8-H15 -180° | 5.43